Calculated conformers of CC[C@@]1(C)CN[C@@]2(/C=C\c3ccnnc3)C[C@@H](C#N)[C@@]12[N+](=O)[O-] (gas phase, atoms numbered as in the SMILES, hydrogens last, machine-learned potential, ±0.1 kcal/mol)

conformer: shape, relative energy (kcal/mol)
- 1: C1-C2-C3-C4 64°; N6-C7-C8-C9 81°; C8-C9-C10-C11 -31°; C17-C20-N21-O22 35°, 0.00
- 2: C1-C2-C3-C4 -51°; N6-C7-C8-C9 85°; C8-C9-C10-C11 147°; C17-C20-N21-O22 44°, 1.21
- 3: C1-C2-C3-C4 61°; N6-C7-C8-C9 28°; C8-C9-C10-C11 42°; C17-C20-N21-O22 -141°, 1.94
- 4: C1-C2-C3-C4 61°; N6-C7-C8-C9 -20°; C8-C9-C10-C11 -87°; C17-C20-N21-O22 37°, 2.42